Enthalpies of isomers, computed (isolated molecules, 298.15 K)

C9H10ClNO (±0.5 kcal/mol):

isomer,enthalpy above the lowest of these (kcal/mol)
Oc1ccc2c(c1)[C@H](Cl)NCC2,10.2
CC(=O)Nc1ccc(C)c(Cl)c1,0.0
Cc1c(Cl)ccc(/C=N/O)c1C,47.7
CN(C)c1ccc(C=O)cc1Cl,30.8
CC(=O)Nc1cccc(Cl)c1C,1.1

C15H21N3O3S2 (±0.3 kcal/mol):

isomer,enthalpy above the lowest of these (kcal/mol)
O=S(=O)([C@H]1CC[C@H]2CCOC[C@H]2SC1)[C@@H]1Cc2cncnc2N1,3.6
O=S(=O)([C@H]1CC[C@H]2CCOC[C@@H]2SC1)[C@@H]1Cc2cncnc2N1,1.8
O=S(=O)([C@H]1CC[C@H]2CCOC[C@@H]2SC1)[C@H]1Cc2cncnc2N1,0.0
O=S(=O)([C@H]1CC[C@@H]2CCOC[C@H]2SC1)[C@H]1Cc2cncnc2N1,0.5

C12H17N3 (±0.2 kcal/mol):

isomer,enthalpy above the lowest of these (kcal/mol)
C=C[C@H](N/C=C/CN)c1ccc(N)cc1,0.6
C=C[C@H](N/C=C\CN)c1ccc(N)cc1,0.0

C11H15ClN6OS2 (±0.3 kcal/mol):

isomer,enthalpy above the lowest of these (kcal/mol)
O/N=C/CS[C@]12CC[C@H](Cl)N[C@@H]1SCNc1ncnnc12,1.8
O/N=C\CS[C@]12CC[C@H](Cl)N[C@H]1SCNc1ncnnc12,5.6
O/N=C/CS[C@]12CC[C@H](Cl)N[C@H]1SCNc1ncnnc12,3.4
O/N=C/CS[C@]12CC[C@@H](Cl)N[C@H]1SCNc1ncnnc12,0.0

C3H6N6O3S (±0.6 kcal/mol):

isomer,enthalpy above the lowest of these (kcal/mol)
N/C(=N\O)c1n[nH]c(S(N)(=O)=O)n1,22.4
NS(=O)(=O)CC(=O)Nc1nnn[nH]1,0.0

C6H10ClNO (±0.19 kcal/mol):

isomer,enthalpy above the lowest of these (kcal/mol)
CN(/C=C/Cl)C[C@H]1CO1,0.0
CN(/C=C\Cl)C[C@H]1CO1,1.8

C2H3F2NO2 (±0.3 kcal/mol):

isomer,enthalpy above the lowest of these (kcal/mol)
O=C(O)NC(F)F,0.0
O=NOCC(F)F,87.5
O=C(O)N(F)CF,62.4
O=[N+]([O-])CC(F)F,87.6

C6H6O2 (±0.18 kcal/mol):

isomer,enthalpy above the lowest of these (kcal/mol)
O/C=C/c1ccco1,3.4
O/C=C\c1ccco1,0.0